**Computed conformers (isolated molecules, atoms numbered as in the SMILES, hydrogens last, ±0.1 kcal/mol)**

**C#CCCC(=O)S**

conformer: shape | relative energy (kcal/mol)
- 1: C2-C3-C4-C5 180°; C3-C4-C5-O6 0°; C4-C5-S7-H13 -180° | 0.00
- 2: C2-C3-C4-C5 -69°; C3-C4-C5-O6 -33°; C4-C5-S7-H13 176° | 0.50
- 3: C2-C3-C4-C5 -179°; C3-C4-C5-O6 -1°; C4-C5-S7-H13 0° | 0.76
- 4: C2-C3-C4-C5 -60°; C3-C4-C5-O6 131°; C4-C5-S7-H13 -178° | 1.44
- 5: C2-C3-C4-C5 179°; C3-C4-C5-O6 -96°; C4-C5-S7-H13 3° | 2.23

**CC[C@H]1C[N@@]1C1CC1**

- 1: C1-C2-C3-C4 -150°; C4-N5-C6-C7 -113° | 0.00
- 2: C1-C2-C3-C4 95°; C4-N5-C6-C7 -118° | 0.36

**C=C(C)[C@H]1C(=O)N[C@H]1c1ccc([N+](=O)[O-])cc1**

- 1: C1-C2-C4-C5 5°; N7-C8-C9-C10 -148°; C11-C12-N13-O14 179° | 0.00
- 2: C1-C2-C4-C5 152°; N7-C8-C9-C10 180°; C11-C12-N13-O14 2° | 0.93

**C=C(C)[C@H]1C(=O)N[C@@H]1c1ccc([N+](=O)[O-])cc1**

- 1: C1-C2-C4-C5 143°; N7-C8-C9-C10 -21°; C11-C12-N13-O14 0° | 0.00
- 2: C1-C2-C4-C5 9°; N7-C8-C9-C10 -33°; C11-C12-N13-O14 -180° | 0.15

**C=C[C@H](CC(C)=O)OC(=O)C[S@](C)=O**

- 1: C1-C2-C3-C4 -113°; C2-C3-C4-C5 -62°; C3-C4-C5-C6 -162°; C2-C3-O8-C9 -150°; C3-O8-C9-O10 9° | 0.00
- 2: C1-C2-C3-C4 -108°; C2-C3-C4-C5 77°; C3-C4-C5-C6 -167°; C2-C3-O8-C9 -157°; C3-O8-C9-O10 7° | 0.59
- 3: C1-C2-C3-C4 -127°; C2-C3-C4-C5 174°; C3-C4-C5-C6 165°; C2-C3-O8-C9 -86°; C3-O8-C9-O10 -1° | 0.75
- 4: C1-C2-C3-C4 -117°; C2-C3-C4-C5 75°; C3-C4-C5-C6 -161°; C2-C3-O8-C9 -81°; C3-O8-C9-O10 -6° | 2.25
- 5: C1-C2-C3-C4 -108°; C2-C3-C4-C5 74°; C3-C4-C5-C6 -162°; C2-C3-O8-C9 -158°; C3-O8-C9-O10 -2° | 2.30

**N#CC/C=C(/CO)C1CC1**

- 1: C2-C3-C4-C5 111°; C4-C5-C6-O7 4°; C5-C6-O7-H16 71°; C4-C5-C8-C9 -121° | 0.00
- 2: C2-C3-C4-C5 119°; C4-C5-C6-O7 5°; C5-C6-O7-H16 66°; C4-C5-C8-C9 54° | 0.19
- 3: C2-C3-C4-C5 113°; C4-C5-C6-O7 -117°; C5-C6-O7-H16 62°; C4-C5-C8-C9 -119° | 0.24
- 4: C2-C3-C4-C5 -113°; C4-C5-C6-O7 -102°; C5-C6-O7-H16 59°; C4-C5-C8-C9 137° | 0.61
- 5: C2-C3-C4-C5 94°; C4-C5-C6-O7 -2°; C5-C6-O7-H16 179°; C4-C5-C8-C9 135° | 1.19